Enthalpies of isomers (calculated, isolated molecules, 298.15 K)

C11H18F2O5 (±0.012 eV):

{"isomer": "CO[C@@H]1[C@@H](O)[C@H](O[C@H](C)C(F)(F)CCO)[C@H]1C=O", "relative_enthalpy_ev": 0.001}
{"isomer": "CO[C@@H]1[C@@H](O)[C@@H](O[C@@H](C)C(F)(F)CCO)[C@@H]1C=O", "relative_enthalpy_ev": 0.141}
{"isomer": "CO[C@@H]1[C@@H](O)[C@H](O[C@H](C)C(F)(F)CCO)[C@@H]1C=O", "relative_enthalpy_ev": 0.113}
{"isomer": "CO[C@@H]1[C@@H](O)[C@H](O[C@@H](C)C(F)(F)CCO)[C@H]1C=O", "relative_enthalpy_ev": 0.000}

C9H13N5O5 (±0.04 eV):

{"isomer": "COC(=O)[C@@H](Oc1nc(NN)cnc1OC)C(N)=O", "relative_enthalpy_ev": 0.231}
{"isomer": "COC(=O)c1c([N+](=O)[O-])cc(NN)c(NN)c1OC", "relative_enthalpy_ev": 4.308}
{"isomer": "O=C[C@@]1(NC(=O)O)CC[C@@](O)(Cc2nn[nH]n2)CO1", "relative_enthalpy_ev": 0.000}

C19H28N2O (±0.014 eV):

{"isomer": "O=C(C[C@@H](C[C@H]1CN1)c1ccccc1)[C@@H]1CCCCCCN1", "relative_enthalpy_ev": 0.082}
{"isomer": "O=C(C[C@@H](C[C@@H]1CN1)c1ccccc1)[C@@H]1CCCCCCN1", "relative_enthalpy_ev": 0.000}
{"isomer": "O=C(C[C@@H](C[C@@H]1CN1)c1ccccc1)[C@H]1CCCCCCN1", "relative_enthalpy_ev": 0.127}
{"isomer": "O=C(C[C@@H](C[C@H]1CN1)c1ccccc1)[C@H]1CCCCCCN1", "relative_enthalpy_ev": 0.165}

C5H5BrN2O2 (±0.02 eV):

{"isomer": "Cc1nc(Br)c(C(=O)O)[nH]1", "relative_enthalpy_ev": 0.000}
{"isomer": "CC(=O)Nc1cc(Br)on1", "relative_enthalpy_ev": 1.912}
{"isomer": "COC(=O)c1nc(Br)c[nH]1", "relative_enthalpy_ev": 0.725}
{"isomer": "CC(=O)Nc1nc(Br)co1", "relative_enthalpy_ev": 0.896}